Conformers (computed, isolated molecules, atoms numbered as in the SMILES, hydrogens last, from a machine-learned potential, ±0.004 eV)

**NC(=O)[C@H]1CC[C@H](c2ccc([N+](=O)[O-])cc2)CC1**

| conformer | shape | energy above the lowest (eV) |
| --- | --- | --- |
| 1 | H19-N1-C2-O3 -179°; N1-C2-C4-C5 118°; C6-C7-C8-C9 122°; C10-C11-N12-O13 -179°; C2 on C4 equatorial; C8 on C7 equatorial | 0.000 |
| 2 | H19-N1-C2-O3 6°; N1-C2-C4-C5 -60°; C6-C7-C8-C9 118°; C10-C11-N12-O13 -180°; C2 on C4 equatorial; C8 on C7 equatorial | 0.073 |
| 3 | H19-N1-C2-O3 3°; N1-C2-C4-C5 165°; C6-C7-C8-C9 124°; C10-C11-N12-O13 -179° | 0.250 |
| 4 | H19-N1-C2-O3 -3°; N1-C2-C4-C5 160°; C6-C7-C8-C9 -31°; C10-C11-N12-O13 -1° | 0.281 |

**NC(=O)C1CCCCC1 (carbamoylcyclohexane)**

| conformer | shape | energy above the lowest (eV) |
| --- | --- | --- |
| 1 | H10-N1-C2-O3 176°; N1-C2-C4-C5 124°; C2 on C4 equatorial | 0.000 |
| 2 | H10-N1-C2-O3 -168°; N1-C2-C4-C5 174°; C2 on C4 axial | 0.053 |
| 3 | H10-N1-C2-O3 -1°; N1-C2-C4-C5 63°; C2 on C4 equatorial | 0.056 |
| 4 | H10-N1-C2-O3 -6°; N1-C2-C4-C5 60°; C2 on C4 axial | 0.200 |
| 5 | H10-N1-C2-O3 -174°; N1-C2-C4-C5 159° | 0.262 |

**N[C@H]1CC[C@@H](B(O)O)CC1**

| conformer | shape | energy above the lowest (eV) |
| --- | --- | --- |
| 1 | H11-N1-C2-C3 -179°; C4-C5-B6-O7 -27°; C5-B6-O7-H19 4°; C5-B6-O8-H20 177°; N1 on C2 equatorial; B6 on C5 axial | 0.000 |
| 2 | H11-N1-C2-C3 179°; C4-C5-B6-O7 152°; C5-B6-O7-H19 177°; C5-B6-O8-H20 3°; N1 on C2 equatorial; B6 on C5 axial | 0.004 |
| 3 | H11-N1-C2-C3 55°; C4-C5-B6-O7 -24°; C5-B6-O7-H19 3°; C5-B6-O8-H20 -3°; N1 on C2 equatorial; B6 on C5 axial | 0.105 |
| 4 | H11-N1-C2-C3 178°; C4-C5-B6-O7 -25°; C5-B6-O7-H19 3°; C5-B6-O8-H20 -3°; N1 on C2 axial; B6 on C5 equatorial | 0.111 |
| 5 | H11-N1-C2-C3 -63°; C4-C5-B6-O7 -29°; C5-B6-O7-H19 -176°; C5-B6-O8-H20 177°; N1 on C2 equatorial; B6 on C5 axial | 0.126 |